Calculated conformers (isolated molecules, atoms numbered as in the SMILES, hydrogens last, ±0.1 kcal/mol)

CC(=O)c1cccc([C@H](Nc2cc(C(=O)O)ncn2)C(=O)O)c1:

conformer	shape	ΔE (kcal/mol)
1	C1-C2-C4-C5 180°; C7-C8-C9-N10 56°; C8-C9-N10-C11 -179°; C9-N10-C11-C12 176°; C12-C13-C14-O15 1°; hydrogen bond O16-H···N17 1.98 Å	0.00
2	C1-C2-C4-C5 -178°; C7-C8-C9-N10 -116°; C8-C9-N10-C11 179°; C9-N10-C11-C12 178°; C12-C13-C14-O15 0°; hydrogen bond O16-H···N17 1.98 Å	0.03
3	C1-C2-C4-C5 3°; C7-C8-C9-N10 38°; C8-C9-N10-C11 71°; C9-N10-C11-C12 -175°; C12-C13-C14-O15 0°; hydrogen bond O16-H···N17 1.97 Å	0.46
4	C1-C2-C4-C5 2°; C7-C8-C9-N10 48°; C8-C9-N10-C11 72°; C9-N10-C11-C12 -174°; C12-C13-C14-O15 0°; hydrogen bond O16-H···N17 1.98 Å	0.50
5	C1-C2-C4-C5 178°; C7-C8-C9-N10 -33°; C8-C9-N10-C11 148°; C9-N10-C11-C12 -174°; C12-C13-C14-O15 0°; hydrogen bond O16-H···N17 1.99 Å; hydrogen bond O22-H···N19 1.88 Å	2.21

CC(=O)c1cccc(/C=C\C2CCCCC2)c1C(F)F:

conformer	shape	ΔE (kcal/mol)
1	C1-C2-C4-C5 -71°; C7-C8-C9-C10 54°; C9-C10-C11-C12 121°; C8-C17-C18-F19 -94°; C10 on C11 equatorial	0.00
2	C1-C2-C4-C5 31°; C7-C8-C9-C10 -48°; C9-C10-C11-C12 115°; C8-C17-C18-F19 68°; C10 on C11 axial	0.15
3	C1-C2-C4-C5 -70°; C7-C8-C9-C10 53°; C9-C10-C11-C12 124°; C8-C17-C18-F19 -94°; C10 on C11 axial	1.89
4	C1-C2-C4-C5 -54°; C7-C8-C9-C10 -62°; C9-C10-C11-C12 117°; C8-C17-C18-F19 126°; C10 on C11 axial	2.19
5	C1-C2-C4-C5 -116°; C7-C8-C9-C10 -91°; C9-C10-C11-C12 -114°; C8-C17-C18-F19 -148°; C10 on C11 equatorial	2.25